A distorted molecule, calculated positions (Å) and forces (kcal/mol/Å, ±0.2). Atoms in the order of the SMILES, hydrogens last

**C=C(N)/C=C/C(=O)O**

Energy above the relaxed shape: 185.0 kcal/mol

{"atoms": ["C", "C", "N", "C", "C", "C", "O", "O", "H", "H", "H", "H", "H", "H", "H"],
 "positions": [[1.626, 1.24, 1.784], [1.025, 0.222, 0.875], [1.724, -1.131, 0.879], [-0.114, 0.48, 0.139], [-1.0, -0.442, -0.59], [-2.032, -0.14, -1.205], [-2.442, 1.231, -1.561], [-2.621, -1.138, -1.68], [2.46, 1.03, 1.998], [1.222, 2.156, 1.763], [2.458, -1.225, 1.259], [1.644, -1.662, -0.184], [-0.516, 1.421, 0.102], [-0.475, -1.583, -0.634], [-3.334, -0.677, -2.496]],
 "forces": [[-268.8, -77.2, -161.4], [113.7, -10.0, 81.8], [-363.8, 46.1, -257.5], [-81.4, -86.8, -55.8], [355.2, -79.2, 195.1], [-199.7, 260.1, -150.0], [41.2, -158.9, 43.6], [-139.0, -19.9, -132.9], [264.5, -56.6, 88.6], [-30.4, 70.7, 7.1], [294.2, -25.8, 147.2], [13.4, 50.5, 100.4], [-12.7, 58.5, 7.5], [-50.6, 70.2, 1.8], [64.2, -41.7, 84.5]]}